Tautomeric equilibria (calculated, gas phase, 298.15 K, ±1.8 kJ/mol):

tautomer A: tautomer B; ΔH (A to B) (kJ/mol); ΔG (A to B) (kJ/mol)
CC(C)C1CCC(C=O)C1: CC(C)C1CCC(=CO)C1; 30; 30
CC1CCC(C(=O)O)C1: CC1CCC(=C(O)O)C1; 102; 99